**Calculated heats of reaction (gas phase, 298.15 K, from a machine-learned potential, ±3 kJ/mol)**

reaction	type	ΔH (kJ/mol)	ΔG (kJ/mol)
CC(=O)NC(=S)Cc1ccco1 + ClCl = CC(=O)NC(=S)Cc1ccc(Cl)o1 + Cl	chlorination of the aromatic ring	-111.5	-108.6
CC(=O)NC(=S)Cc1ccco1 + O[N+](=O)[O-] = CC(=O)NC(=S)Cc1cc([N+](=O)[O-])co1 + O	nitration of the aromatic ring with nitric acid	-115.4	-108.9
CC(=O)NC(=S)Cc1ccco1 + ClCl = CC(=O)NC(=S)C(Cl)c1ccco1 + Cl	chlorination of a saturated carbon	-107.8	-103.6
CC(=O)NC(=S)Cc1ccco1 + ClCl = O=C(CCl)NC(=S)Cc1ccco1 + Cl	chlorination of a saturated carbon	-105.1	-100.3
CC(=O)NCC(=S)C(F)(F)F + C = CC(=S)C(F)(F)F + CNC(C)=O	exchange of groups with methane	12.8	-0.4
CC(=O)NCC(=S)C(F)(F)F + ClCl = CC(=O)NC(Cl)C(=S)C(F)(F)F + Cl	chlorination of a saturated carbon	-108.6	-104.5
CC(=O)NCC(=S)C(F)(F)F + C = CC(=O)NCC(C)=S + FC(F)F	exchange of groups with methane	-3.0	-10.7
CC(=O)NCC(=S)C(F)(F)F + O = CC(=O)O + NCC(=S)C(F)(F)F	hydrolysis of the C(=O)-N bond	17.7	12.2
CC(=O)NCC(=S)c1ccc(C#N)cc1 + ClCl = CC(=O)NCC(=S)c1ccc(C#N)cc1Cl + Cl	chlorination of the aromatic ring	-108.9	-106.7
CC(=O)NCC(=S)c1ccc(C#N)cc1 + O = CC(=O)NCC(=S)c1ccc(C(N)=O)cc1	addition of water to the C≡N bond	-74.4	-26.9
CC(=O)NCC(=S)c1ccc(C#N)cc1 + ClCl = CC(=O)NCC(=S)c1ccc(C#N)c(Cl)c1 + Cl	chlorination of the aromatic ring	-112.0	-108.8
CC(=O)NCC(=S)c1ccc(C#N)cc1 + C = CCNC(C)=O + N#Cc1ccc(C=S)cc1	exchange of groups with methane	25.2	11.0